Electron affinities of radicals, computed (isolated molecules, 298.15 K, ±0.02 eV):

radical: anion, electron affinity (eV)
- [C]#CC1CCC(C(C)(C)C)CC1: [C-]#CC1CCC(C(C)(C)C)CC1, 2.974